Computed reaction energies (gas phase, 298.15 K, ±0.7 kcal/mol):

reaction,type,reaction enthalpy (kcal/mol),Gibbs energy of reaction (kcal/mol),log10 K
CCC(C)CSC + OO → CCC(C)CS(C)=O + O,oxidation of the sulfur atom with hydrogen peroxide,-52.8,-51.2,37.5
CCC(C)CSC + C → CCCC + CCSC,exchange of groups with methane,4.1,2.2,-1.6
CC(=O)Nc1cc(C(F)(F)F)c(S(C)(=O)=O)o1 + ClCl → CC(=O)Nc1cc(C(F)(F)F)c(S(=O)(=O)CCl)o1 + Cl,chlorination of a saturated carbon,-23.0,-22.0,16.2
CC(=O)Nc1cc(C(F)(F)F)c(S(C)(=O)=O)o1 + ClCl → CC(=O)Nc1oc(S(C)(=O)=O)c(C(F)(F)F)c1Cl + Cl,chlorination of the aromatic ring,-19.9,-18.7,13.7
CBc1ccc(N)cc1 + ClCl → CBc1ccc(N)cc1Cl + Cl,chlorination of the aromatic ring,-27.6,-26.7,19.6
CBc1ccc(N)cc1 + ClCl → Nc1ccc(BCCl)cc1 + Cl,chlorination of a saturated carbon,-25.4,-24.6,18.0
Fc1c[nH]c(Cc2ccccc2)n1 + ClCl → Fc1c[nH]c(Cc2ccc(Cl)cc2)n1 + Cl,chlorination of the aromatic ring,-28.7,-28.0,20.5
Fc1c[nH]c(Cc2ccccc2)n1 + ClCl → Fc1c[nH]c(Cc2ccccc2Cl)n1 + Cl,chlorination of the aromatic ring,-30.1,-29.1,21.4
COCS(=O)(=O)NCC(=O)O + C → CC(=O)O + CNS(=O)(=O)COC,exchange of groups with methane,1.7,-1.8,1.3
COCS(=O)(=O)NCC(=O)O + C → CCNS(=O)(=O)COC + O=CO,exchange of groups with methane,7.2,4.4,-3.2
NC(=O)C1CCC(Cl)CC1 + C → CC1CCC(Cl)CC1 + NC=O,exchange of groups with methane,7.7,6.0,-4.4
NC(=O)C1CCC(Cl)CC1 + ClCl → NC(=O)C1CCC(Cl)CC1Cl + Cl,chlorination of a saturated carbon,-30.1,-28.6,21.0
CCOCN + ClCl → CC(Cl)OCN + Cl,chlorination of a saturated carbon,-34.9,-34.3,25.1
CCOCN + ClCl → CCOC(N)Cl + Cl,chlorination of a saturated carbon,-35.2,-34.7,25.5
O=C(C=CC(O)CF)Cc1ccccc1 + O → O=C(Cc1ccccc1)CC(O)C(O)CF,addition of water to the C=C bond,-14.0,-1.9,1.4
O=C(C=CC(O)CF)Cc1ccccc1 + C#N → N#CC(O)(C=CC(O)CF)Cc1ccccc1,addition of hydrogen cyanide to the carbonyl group,-9.9,1.5,-1.1
N#CC[SiH2]Cc1ccc(F)cc1 + ClCl → N#CC[SiH2]Cc1ccc(F)c(Cl)c1 + Cl,chlorination of the aromatic ring,-26.7,-26.0,19.0
N#CC[SiH2]Cc1ccc(F)cc1 + ClCl → N#CC(Cl)[SiH2]Cc1ccc(F)cc1 + Cl,chlorination of a saturated carbon,-20.8,-20.1,14.7
C=COC(C#N)C=CC(=C)C + ClCl → C=COC(C#N)C=CC(=C)CCl + Cl,chlorination of a saturated carbon,-25.8,-25.1,18.4
C=COC(C#N)C=CC(=C)C + C=C → C=COC(C#N)C1C=C(C)CCC1,Diels-Alder reaction with ethylene,-42.8,-28.8,21.1
C=CCC=CC[N+](=O)[O-] + BrBr → O=[N+]([O-])CC=CCC(Br)CBr,addition of bromine to the C=C bond,-30.7,-18.3,13.4
C=CCC=CC[N+](=O)[O-] + ClCl → C=CC(Cl)C=CC[N+](=O)[O-] + Cl,chlorination of a saturated carbon,-28.7,-28.1,20.6
NC(=O)c1ccnc(C(=O)O)n1 + CN → CNC(=O)c1nccc(C(N)=O)n1 + O,condensation of the acid with methylamine,-10.5,-10.1,7.4
NC(=O)c1ccnc(C(=O)O)n1 + O[N+](=O)[O-] → NC(=O)c1cc([N+](=O)[O-])nc(C(=O)O)n1 + O,nitration of the aromatic ring with nitric acid,-23.4,-22.1,16.2